# Conformers, computed (isolated molecules, atoms numbered as in the SMILES, hydrogens last, ±0.004 eV)

## O=C(Cc1cccs1)SCB(O)O

conformer	shape	ΔE (eV)
1	O1-C2-C3-C4 77°; C2-C3-C4-C5 -86°; O1-C2-S9-C10 -6°; C2-S9-C10-B11 76°; S9-C10-B11-O12 -71°; hydrogen bond O12-H···O1 1.90 Å	0.000
2	O1-C2-C3-C4 -81°; C2-C3-C4-C5 105°; O1-C2-S9-C10 6°; C2-S9-C10-B11 59°; S9-C10-B11-O12 26°	0.156
3	O1-C2-C3-C4 77°; C2-C3-C4-C5 112°; O1-C2-S9-C10 -2°; C2-S9-C10-B11 58°; S9-C10-B11-O12 -151°	0.181
4	O1-C2-C3-C4 -169°; C2-C3-C4-C5 -94°; O1-C2-S9-C10 -3°; C2-S9-C10-B11 -114°; S9-C10-B11-O12 11°	0.202

## O=C(Cc1cccs1)SCOC(F)(F)F

conformer	shape	ΔE (eV)
1	O1-C2-C3-C4 93°; C2-C3-C4-C5 -60°; O1-C2-S9-C10 -5°; C2-S9-C10-O11 -87°; S9-C10-O11-C12 178°	0.000
2	O1-C2-C3-C4 -85°; C2-C3-C4-C5 71°; O1-C2-S9-C10 0°; C2-S9-C10-O11 -87°; S9-C10-O11-C12 -177°	0.000
3	O1-C2-C3-C4 72°; C2-C3-C4-C5 -80°; O1-C2-S9-C10 1°; C2-S9-C10-O11 86°; S9-C10-O11-C12 -169°	0.004
4	O1-C2-C3-C4 22°; C2-C3-C4-C5 -98°; O1-C2-S9-C10 5°; C2-S9-C10-O11 87°; S9-C10-O11-C12 -176°	0.016
5	O1-C2-C3-C4 31°; C2-C3-C4-C5 -75°; O1-C2-S9-C10 6°; C2-S9-C10-O11 85°; S9-C10-O11-C12 176°	0.019

## O=C(Cc1cccs1)SCc1ccco1

conformer	shape	ΔE (eV)
1	O1-C2-C3-C4 161°; C2-C3-C4-C5 93°; O1-C2-S9-C10 4°; C2-S9-C10-C11 81°; S9-C10-C11-C12 -95°	0.000
2	O1-C2-C3-C4 83°; C2-C3-C4-C5 91°; O1-C2-S9-C10 -6°; C2-S9-C10-C11 -79°; S9-C10-C11-C12 96°	0.015
3	O1-C2-C3-C4 -80°; C2-C3-C4-C5 87°; O1-C2-S9-C10 7°; C2-S9-C10-C11 79°; S9-C10-C11-C12 -96°	0.020
4	O1-C2-C3-C4 77°; C2-C3-C4-C5 110°; O1-C2-S9-C10 1°; C2-S9-C10-C11 83°; S9-C10-C11-C12 -95°	0.021
5	O1-C2-C3-C4 -154°; C2-C3-C4-C5 -95°; O1-C2-S9-C10 -2°; C2-S9-C10-C11 -175°; S9-C10-C11-C12 -106°	0.056

## O=C(Cc1ccncc1)SCCCO

conformer	shape	ΔE (eV)
1	O1-C2-C3-C4 -87°; C2-C3-C4-C5 64°; O1-C2-S10-C11 4°; C2-S10-C11-C12 93°; S10-C11-C12-C13 -67°; hydrogen bond O14-H···O1 1.97 Å	0.000
2	O1-C2-C3-C4 -83°; C2-C3-C4-C5 72°; O1-C2-S10-C11 3°; C2-S10-C11-C12 -96°; S10-C11-C12-C13 68°; hydrogen bond O14-H···O1 1.99 Å	0.021
3	O1-C2-C3-C4 -9°; C2-C3-C4-C5 -90°; O1-C2-S10-C11 0°; C2-S10-C11-C12 -94°; S10-C11-C12-C13 68°; hydrogen bond O14-H···O1 1.98 Å	0.070
4	O1-C2-C3-C4 -79°; C2-C3-C4-C5 67°; O1-C2-S10-C11 2°; C2-S10-C11-C12 72°; S10-C11-C12-C13 -152°; hydrogen bond O14-H···O1 2.25 Å	0.128
5	O1-C2-C3-C4 -74°; C2-C3-C4-C5 -93°; O1-C2-S10-C11 0°; C2-S10-C11-C12 98°; S10-C11-C12-C13 -92°; hydrogen bond O14-H···O1 1.97 Å	0.164